# Conformers (computed, isolated molecules, atoms numbered as in the SMILES, hydrogens last, ±0.004 eV)

## CCC(=C=O)COC

conformer	shape	ΔE (eV)
1	C1-C2-C3-C4 -112°; C2-C3-C6-O7 63°; C3-C6-O7-C8 70°	0.000
2	C1-C2-C3-C4 -105°; C2-C3-C6-O7 -68°; C3-C6-O7-C8 -69°	0.005
3	C1-C2-C3-C4 5°; C2-C3-C6-O7 -66°; C3-C6-O7-C8 176°	0.034
4	C1-C2-C3-C4 -116°; C2-C3-C6-O7 65°; C3-C6-O7-C8 -176°	0.041

## O=C(O)[C@H](CC(F)F)c1ccc([N+](=O)[O-])cc1

conformer	shape	ΔE (eV)
1	O1-C2-O3-H18 1°; O1-C2-C4-C5 20°; C2-C4-C5-C6 64°; C4-C5-C6-F7 176°; C2-C4-C9-C10 -124°	0.000
2	O1-C2-O3-H18 1°; O1-C2-C4-C5 28°; C2-C4-C5-C6 179°; C4-C5-C6-F7 -58°; C2-C4-C9-C10 57°	0.008
3	O1-C2-O3-H18 -1°; O1-C2-C4-C5 -137°; C2-C4-C5-C6 174°; C4-C5-C6-F7 -178°; C2-C4-C9-C10 -116°	0.071
4	O1-C2-O3-H18 -2°; O1-C2-C4-C5 -144°; C2-C4-C5-C6 61°; C4-C5-C6-F7 62°; C2-C4-C9-C10 -116°	0.086
5	O1-C2-O3-H18 -1°; O1-C2-C4-C5 -138°; C2-C4-C5-C6 164°; C4-C5-C6-F7 62°; C2-C4-C9-C10 -114°	0.119

## O=C(CC1CC1)NCOc1ccccc1

conformer	shape	ΔE (eV)
1	O1-C2-C3-C4 -166°; C2-C3-C4-C5 -152°; O1-C2-N7-C8 -4°; C2-N7-C8-O9 -120°; N7-C8-O9-C10 71°	0.000
2	O1-C2-C3-C4 -150°; C2-C3-C4-C5 -89°; O1-C2-N7-C8 7°; C2-N7-C8-O9 120°; N7-C8-O9-C10 -69°	0.005
3	O1-C2-C3-C4 112°; C2-C3-C4-C5 162°; O1-C2-N7-C8 -15°; C2-N7-C8-O9 -115°; N7-C8-O9-C10 66°	0.029
4	O1-C2-C3-C4 -36°; C2-C3-C4-C5 -82°; O1-C2-N7-C8 5°; C2-N7-C8-O9 121°; N7-C8-O9-C10 -70°	0.043
5	O1-C2-C3-C4 152°; C2-C3-C4-C5 87°; O1-C2-N7-C8 -11°; C2-N7-C8-O9 -91°; N7-C8-O9-C10 179°	0.093